## Reaction enthalpies from bond strengths (calculated, isolated molecules, 298.15 K, bond dissociation enthalpies in kJ/mol, from a machine-learned potential, ±2 kJ/mol)

c1ccc(C2=NNCC2)cc1 + Cl -> ClC1CNN=C1c1ccccc1 + [H][H]: ΔH 63.9 kJ/mol
  broken: C-H in c1ccc(C2=NNCC2)cc1 346.1, Cl-H in Cl 431.1
  formed: C-Cl in ClC1CNN=C1c1ccccc1 277.9, H-H in [H][H] 435.4

c1csc(C2=NNCC2)c1 + F -> Fc1cccs1 + C1=NNCC1: ΔH 110.4 kJ/mol
  broken: C-C in c1csc(C2=NNCC2)c1 527.4, F-H in F 570.3
  formed: C-F in Fc1cccs1 519.1, C-H in C1=NNCC1 468.2

C#CCn1cccc1 + Cl -> C#CCn1ccc(Cl)c1 + [H][H]: ΔH 70.6 kJ/mol
  broken: C-H in C#CCn1cccc1 499.1, Cl-H in Cl 431.1
  formed: C-Cl in C#CCn1ccc(Cl)c1 424.2, H-H in [H][H] 435.4

C=CCn1cccc1 + O -> C=CCO + c1cc[nH]c1: ΔH 43.0 kJ/mol
  broken: C-N in C=CCn1cccc1 275.5, O-H in O 496.4
  formed: C-O in C=CCO 331.2, N-H in c1cc[nH]c1 397.7

C=Cn1cccc1 + Cl -> C=Cn1ccc(Cl)c1 + [H][H]: ΔH 70.6 kJ/mol
  broken: C-H in C=Cn1cccc1 499.0, Cl-H in Cl 431.1
  formed: C-Cl in C=Cn1ccc(Cl)c1 424.1, H-H in [H][H] 435.4